Tautomeric equilibria, computed (isolated molecules, 298.15 K, machine-learned potential, ±0.5 kcal/mol):

| tautomer A | tautomer B | ΔH (A to B) (kcal/mol) | ΔG (A to B) (kcal/mol) | B at equilibrium (%) |
| --- | --- | --- | --- | --- |
| C#CC1CCC(O)=C(C(C)C)C1 | C#CC1CCC(=O)C(C(C)C)C1 | -9.0 | -8.6 | >99 |
| C#CC1CC=C(O)C(C(C)C)C1 | C#CC1CCC(=O)C(C(C)C)C1 | -9.9 | -9.7 | >99 |